Tautomeric equilibria (computed, gas phase, 298.15 K, machine-learned potential, ±0.019 eV)

tautomer A	tautomer B	ΔH (A to B) (eV)	ΔG (A to B) (eV)
CC#CC1C(O)=NC1Oc1ccccc1	CC#CC1C(=O)NC1Oc1ccccc1	-0.701	-0.705
CC#CC1=C(O)NC1Oc1ccccc1	CC#CC1C(=O)NC1Oc1ccccc1	-1.130	-1.130
CC#CC1C=C(O)N1	CC#CC1CC(=O)N1	-1.370	-1.374
CC#CC1CC(O)=N1	CC#CC1CC(=O)N1	-0.669	-0.680
CC#CC1NC(O)=C1C	CC#CC1NC(=O)C1C	-1.312	-1.293
CC#CC1N=C(O)C1C	CC#CC1NC(=O)C1C	-0.674	-0.683
CC#CC1NC(O)=C1Oc1ccccc1	CC#CC1NC(=O)C1Oc1ccccc1	-1.397	-1.400
CC#CC1N=C(O)C1Oc1ccccc1	CC#CC1NC(=O)C1Oc1ccccc1	-0.625	-0.636
C=C(O)C1C(O)=NC1c1ccc(N)cc1	CC(=O)C1C(=O)NC1c1ccc(N)cc1	-1.258	-1.281
CC(=O)C1=C(O)NC1c1ccc(N)cc1	CC(=O)C1C(=O)NC1c1ccc(N)cc1	-0.902	-0.898
C=C(O)C1C(=O)NC1c1ccc(N)cc1	CC(=O)C1C(=O)NC1c1ccc(N)cc1	-0.522	-0.560
CC(O)=C1C(=O)NC1c1ccc(N)cc1	CC(=O)C1C(=O)NC1c1ccc(N)cc1	-0.340	-0.347
C=C(O)C1C=C(O)N1	CC(=O)C1CC(=O)N1	-1.769	-1.819
CC(O)=C1C=C(O)N1	CC(=O)C1CC(=O)N1	-1.807	-1.830
CC(=O)C1C=C(O)N1	CC(=O)C1CC(=O)N1	-1.278	-1.281
C=C(O)C1CC(=O)N1	CC(=O)C1CC(=O)N1	-0.440	-0.489
C=C(O)C1CNC1=O	CC(=O)C1CNC1=O	-0.524	-0.569
CC(=O)C1CN=C1O	CC(=O)C1CNC1=O	-0.771	-0.780
CC(=O)C1=C(O)NC1	CC(=O)C1CNC1=O	-0.926	-0.928
CC(O)=C1CN=C1O	CC(=O)C1CNC1=O	-1.114	-1.135
CC(O)=CC1C(=O)NC1c1ccc(F)cc1	CC(=O)CC1C(=O)NC1c1ccc(F)cc1	-0.363	-0.395
CC(=O)CC1=C(O)NC1c1ccc(F)cc1	CC(=O)CC1C(=O)NC1c1ccc(F)cc1	-1.156	-1.154
C=C(O)CC1=C(O)NC1c1ccc(F)cc1	CC(=O)CC1C(=O)NC1c1ccc(F)cc1	-1.808	-1.843
CC(O)=CC1C(O)=NC1c1ccc(F)cc1	CC(=O)CC1C(=O)NC1c1ccc(F)cc1	-1.222	-1.226
C=C(O)CC1CC(O)=N1	CC(=O)CC1CC(=O)N1	-1.115	-1.179
CC(=O)CC1CC(O)=N1	CC(=O)CC1CC(=O)N1	-0.695	-0.699
CC(O)=CC1C=C(O)N1	CC(=O)CC1CC(=O)N1	-1.698	-1.746
CC(=O)CC1C=C(O)N1	CC(=O)CC1CC(=O)N1	-1.379	-1.387
CC(O)=CC1NC(O)=C1c1ccco1	CC(=O)CC1NC(=O)C1c1ccco1	-1.451	-1.492
C=C(O)CC1N=C(O)C1c1ccco1	CC(=O)CC1NC(=O)C1c1ccco1	-1.187	-1.239
C=C(O)CC1NC(=O)C1c1ccco1	CC(=O)CC1NC(=O)C1c1ccco1	-0.541	-0.577
CC(O)=CC1N=C(O)C1c1ccco1	CC(=O)CC1NC(=O)C1c1ccco1	-1.036	-1.079
CC(O)=NC1C(O)=NC1S	CC(=O)NC1C(=O)NC1S	-1.213	-1.242
CC(O)=NC1=C(O)NC1S	CC(=O)NC1C(=O)NC1S	-1.594	-1.648
C=C(O)NC1C(O)=NC1S	CC(=O)NC1C(=O)NC1S	-1.770	-1.798
C=C(O)NC1C(=O)NC1S	CC(=O)NC1C(=O)NC1S	-1.025	-1.064
CC(=O)NC1C=C(O)N1	CC(=O)NC1CC(=O)N1	-1.337	-1.342
C=C(O)NC1C=C(O)N1	CC(=O)NC1CC(=O)N1	-2.375	-2.426
CC(=O)NC1CC(O)=N1	CC(=O)NC1CC(=O)N1	-0.671	-0.675
CC(O)=NC1CC(=O)N1	CC(=O)NC1CC(=O)N1	-0.555	-0.609